## Geometry and vibrations of CC(C)(C)c1cnnc2c(NO)c(C(N)=O)c(S)cc12, C13H16N4O2S, computed (isolated molecules, Å, at the energy minimum)

Harmonic vibrations (cm^-1): 37, 59, 71, 84, 112, 127, 136, 167, 184, 204, 214, 224, 240, 262, 283, 298, 317, 337, 345, 362, 364, 368, 379, 402, 410, 423, 452, 521, 539, 552, 574, 577, 590, 609, 632, 649, 706, 730, 742, 793, 822, 842, 867, 887, 902, 938, 948, 950, 952, 969, 971, 1008, 1049, 1054, 1096, 1117, 1144, 1168, 1194, 1213, 1240, 1242, 1279, 1309, 1322, 1380, 1387, 1394, 1404, 1407, 1419, 1437, 1446, 1483, 1488, 1497, 1497, 1511, 1517, 1532, 1533, 1556, 1606, 1636, 1648, 1741, 2647, 3034, 3040, 3042, 3108, 3109, 3116, 3116, 3148, 3148, 3236, 3241, 3487, 3551, 3683, 3722
Zero-point energy: 7.718 eV
Entropy at 298.15 K (vibrations below 60 cm^-1 counted as 60): 584.1 J/(mol K)
Rotational constants (GHz): 0.514, 0.229, 0.169

36
CC(C)(C)c1cnnc2c(NO)c(C(N)=O)c(S)cc12
C -1.0177 -0.1296 0.5424
S -3.2036 -1.5216 1.1301
H -0.2229 1.1386 2.6615
H -3.7001 -2.4576 0.3064
H 2.8398 2.2594 -0.4964
H 0.2389 2.7418 3.2257
C 0.5157 1.9276 2.5552
H 1.3722 4.3391 1.8571
C -1.1357 -2.2705 -0.6264
O -0.1605 -3.3380 -3.1608
C -0.6820 3.1262 0.6687
C 0.6297 2.4680 1.1224
H 1.8112 4.0470 0.1782
C 0.7539 -0.7593 -0.9742
N 0.6938 -2.8926 -2.1129
C 2.1739 1.4163 -0.5798
O -3.0311 -3.6591 -1.0533
H -0.0525 -4.5693 -0.8792
H -1.4578 -5.5466 -1.0284
N -1.0421 -4.6819 -0.7261
C 1.0128 1.3452 0.1624
H -1.4820 0.5617 1.2247
C -1.6934 -1.2971 0.2596
C -1.8282 -3.5895 -0.8523
H 1.5101 -2.4479 -2.5214
H -0.4511 -2.5439 -3.6279
C 0.2295 0.1726 -0.0484
H -0.5613 3.5570 -0.3256
C 1.6899 3.5720 1.1516
N 2.6077 0.4967 -1.4777
H -0.9379 3.9314 1.3578
H 1.4763 1.5303 2.8840
C 0.0635 -1.9834 -1.2421
N 1.9032 -0.5769 -1.6680
H 2.6583 3.1969 1.4821
H -1.5204 2.4369 0.6311